Proton affinities, calculated (gas phase, 298.15 K, ±0.5 kcal/mol)

NC(=O)COC(=O)NCCO

| ion formed | atom | proton affinity (kcal/mol) |
| --- | --- | --- |
| NC(=O)COC(=[OH+])NCCO | O | 221.6 |
| NC(=[OH+])COC(=O)NCCO | O | 220.8 |

C=CC(O)=CC(=O)C[N+](=O)[O-]

| ion formed | atom | proton affinity (kcal/mol) |
| --- | --- | --- |
| C=CC(O)=CC(=[OH+])C[N+](=O)[O-] | O | 198.2 |

CC#CCSCc1ccc(C#N)cc1

| ion formed | atom | proton affinity (kcal/mol) |
| --- | --- | --- |
| CC#CC[SH+]Cc1ccc(C#N)cc1 | S | 198.8 |
| CC#CCSCc1ccc(C#[NH+])cc1 | N | 197.5 |

Fc1ccc(-c2ncccn2)cc1

| ion formed | atom | proton affinity (kcal/mol) |
| --- | --- | --- |
| Fc1ccc(-c2nccc[nH+]2)cc1 | N | 217.6 |

CN(C)C1CC1Cn1cccn1

| ion formed | atom | proton affinity (kcal/mol) |
| --- | --- | --- |
| C[NH+](C)C1CC1Cn1cccn1 | N | 240.8 |

O=[N+]([O-])c1ccc(C(F)F)nc1

| ion formed | atom | proton affinity (kcal/mol) |
| --- | --- | --- |
| O=[N+]([O-])c1ccc(C(F)F)[nH+]c1 | N | 202.8 |